Tautomeric equilibria, calculated (gas phase, 298.15 K, machine-learned potential, ±0.016 eV)

tautomer A	tautomer B	ΔH (A to B) (eV)	ΔG (A to B) (eV)	B at equilibrium (%)
OC(C=CCS)=CS	O=C(C=CCS)CS	-0.167	-0.193	>99
OC(C=S)C=CCS	O=C(C=CCS)CS	-0.645	-0.668	>99
CC(=O)NC=C(O)S	CC(=O)NCC(=O)S	-0.578	-0.624	>99
CC(O)=NC=C(O)S	CC(=O)NCC(=O)S	-1.058	-1.092	>99
CC(O)=NCC(O)=S	CC(=O)NCC(=O)S	-0.728	-0.769	>99
C=C(O)NCC(=O)S	CC(=O)NCC(=O)S	-1.069	-1.131	>99
N#CC1=NN=C(S)C1	N#Cc1cc(S)[nH]n1	-0.850	-0.851	>99
N#CC1=NNC(=S)C1	N#Cc1cc(S)[nH]n1	-0.464	-0.474	>99
N#Cc1cc(=S)[nH][nH]1	N#Cc1cc(S)[nH]n1	-0.674	-0.694	>99
N#Cc1cc(S)n[nH]1	N#Cc1cc(S)[nH]n1	-0.040	-0.034	79